Conformers of CC(=O)N[C@@H](CC1CCC1)C(=O)O (calculated, gas phase, atoms numbered as in the SMILES, hydrogens last, ±0.004 eV)

conformer,shape,ΔE (eV)
1,C1-C2-N4-C5 172°; C2-N4-C5-C6 103°; N4-C5-C6-C7 -65°; C5-C6-C7-C8 -175°; N4-C5-C11-O12 -15°,0.000
2,C1-C2-N4-C5 176°; C2-N4-C5-C6 79°; N4-C5-C6-C7 61°; C5-C6-C7-C8 -180°; N4-C5-C11-O12 -7°,0.002
3,C1-C2-N4-C5 168°; C2-N4-C5-C6 145°; N4-C5-C6-C7 65°; C5-C6-C7-C8 -178°; N4-C5-C11-O12 -12°,0.075
4,C1-C2-N4-C5 172°; C2-N4-C5-C6 -57°; N4-C5-C6-C7 -60°; C5-C6-C7-C8 -64°; N4-C5-C11-O12 128°; hydrogen bond O13-H···O3 1.70 Å,0.079
5,C1-C2-N4-C5 -179°; C2-N4-C5-C6 78°; N4-C5-C6-C7 62°; C5-C6-C7-C8 -73°; N4-C5-C11-O12 171°,0.116